Calculated bonds broken and formed (gas phase, 298.15 K, bond dissociation enthalpies in kJ/mol, from a machine-learned potential, ±2 kJ/mol)

Cc1ccc2c(CN)c[nH]c2c1 + chlorine (ClCl) -> Cc1ccc2c(C(N)Cl)c[nH]c2c1 + hydrogen chloride (Cl): ΔH -149.0 kJ/mol
  broken: C-H in Cc1ccc2c(CN)c[nH]c2c1 343.6, Cl-Cl in chlorine (ClCl) 242.0
  formed: C-Cl in Cc1ccc2c(C(N)Cl)c[nH]c2c1 303.5, H-Cl in hydrogen chloride (Cl) 431.1